Bond dissociation enthalpy by substituent, computed (gas phase, 298.15 K, machine-learned potential, ±2 kJ/mol):

substituent    molecule                    product                              bond dissociation enthalpy (kJ/mol)
2-furyl        NC(=O)C(Br)CCc1ccco1        NC(=O)C(Br)C[CH]c1ccco1 + [H]        361.0
4-cyanophenyl  N#Cc1ccc(CCC(Br)C(N)=O)cc1  N#Cc1ccc([CH]CC(Br)C(N)=O)cc1 + [H]  365.6
phenyl         NC(=O)C(Br)CCc1ccccc1       NC(=O)C(Br)C[CH]c1ccccc1 + [H]       372.6
formyl         NC(=O)C(Br)CCC=O            NC(=O)C(Br)C[CH]C=O + [H]            382.1
acetamido      CC(=O)NCCC(Br)C(N)=O        CC(=O)N[CH]CC(Br)C(N)=O + [H]        385.2
dimethylamino  CN(C)CCC(Br)C(N)=O          CN(C)[CH]CC(Br)C(N)=O + [H]          385.5
cyclobutyl     NC(=O)C(Br)CCC1CCC1         NC(=O)C(Br)C[CH]C1CCC1 + [H]         414.3
H              CCC(Br)C(N)=O               [CH2]CC(Br)C(N)=O + [H]              427.6

substituent      molecule                 product                            bond dissociation enthalpy (kJ/mol)
carbamoyl        CC(C)C(C)(C)CC(N)=O      [CH2]C(C)(CC(N)=O)C(C)C + [H]      421.9
amino            CC(C)C(C)(C)CN           [CH2]C(C)(CN)C(C)C + [H]           422.7
fluoro           CC(C)C(C)(C)CF           [CH2]C(C)(CF)C(C)C + [H]           422.9
hydroxy          CC(C)C(C)(C)CO           [CH2]C(C)(CO)C(C)C + [H]           423.3
cyclopropyl      CC(C)C(C)(C)CC1CC1       [CH2]C(C)(CC1CC1)C(C)C + [H]       423.8
acetyl           CC(=O)CC(C)(C)C(C)C      [CH2]C(C)(CC(C)=O)C(C)C + [H]      424.9
benzyl           CC(C)C(C)(C)CCc1ccccc1   [CH2]C(C)(CCc1ccccc1)C(C)C + [H]   424.9
H                CC(C)C(C)(C)C            [CH2]C(C)(C)C(C)C + [H]            424.9
phenyl           CC(C)C(C)(C)Cc1ccccc1    [CH2]C(C)(Cc1ccccc1)C(C)C + [H]    425.2
chloro           CC(C)C(C)(C)CCl          [CH2]C(C)(CCl)C(C)C + [H]          425.3
ethynyl          C#CCC(C)(C)C(C)C         C#CCC([CH2])(C)C(C)C + [H]         425.4
methylsulfonyl   CC(C)C(C)(C)CS(C)(=O)=O  [CH2]C(C)(CS(C)(=O)=O)C(C)C + [H]  425.5
aminomethyl      CC(C)C(C)(C)CCN          [CH2]C(C)(CCN)C(C)C + [H]          425.6
mercapto         CC(C)C(C)(C)CS           [CH2]C(C)(CS)C(C)C + [H]           425.7
methoxy          COCC(C)(C)C(C)C          [CH2]C(C)(COC)C(C)C + [H]          425.8
methoxycarbonyl  COC(=O)CC(C)(C)C(C)C     [CH2]C(C)(CC(=O)OC)C(C)C + [H]     425.9
methylthio       CSCC(C)(C)C(C)C          [CH2]C(C)(CSC)C(C)C + [H]          426.1
bromo            CC(C)C(C)(C)CBr          [CH2]C(C)(CBr)C(C)C + [H]          426.5
cyano            CC(C)C(C)(C)CC#N         [CH2]C(C)(CC#N)C(C)C + [H]         426.5
acetoxy          CC(=O)OCC(C)(C)C(C)C     [CH2]C(C)(COC(C)=O)C(C)C + [H]     427.7

substituent      molecule                  product                              bond dissociation enthalpy (kJ/mol)
methoxy          COCCCCCCc1ccccc1          [CH2]CCCOC + [CH2]Cc1ccccc1          371.6
ethyl            CCCCCCCCc1ccccc1          [CH2]CCCCC + [CH2]Cc1ccccc1          373.0
chloro           ClCCCCCCc1ccccc1          [CH2]CCCCl + [CH2]Cc1ccccc1          373.8
methoxycarbonyl  COC(=O)CCCCCCc1ccccc1     [CH2]CCCC(=O)OC + [CH2]Cc1ccccc1     373.9
amino            NCCCCCCc1ccccc1           [CH2]CCCN + [CH2]Cc1ccccc1           373.9
hydroxymethyl    OCCCCCCCc1ccccc1          [CH2]CCCCO + [CH2]Cc1ccccc1          374.0
acetoxy          CC(=O)OCCCCCCc1ccccc1     [CH2]CCCOC(C)=O + [CH2]Cc1ccccc1     374.4
methyl           CCCCCCCc1ccccc1           [CH2]CCCC + [CH2]Cc1ccccc1           374.5
cyclopropyl      c1ccc(CCCCCCC2CC2)cc1     [CH2]Cc1ccccc1 + [CH2]CCCC1CC1       374.5
mercapto         SCCCCCCc1ccccc1           [CH2]CCCS + [CH2]Cc1ccccc1           374.7
vinyl            C=CCCCCCCc1ccccc1         [CH2]CCCC=C + [CH2]Cc1ccccc1         374.8
fluoro           FCCCCCCc1ccccc1           [CH2]CCCF + [CH2]Cc1ccccc1           375.3
hydroxy          OCCCCCCc1ccccc1           [CH2]CCCO + [CH2]Cc1ccccc1           375.5
isopropyl        CC(C)CCCCCCc1ccccc1       [CH2]CCCC(C)C + [CH2]Cc1ccccc1       375.8
aminomethyl      NCCCCCCCc1ccccc1          [CH2]CCCCN + [CH2]Cc1ccccc1          375.9
cyano            N#CCCCCCCc1ccccc1         [CH2]CCCC#N + [CH2]Cc1ccccc1         376.2
acetyl           CC(=O)CCCCCCc1ccccc1      [CH2]CCCC(C)=O + [CH2]Cc1ccccc1      376.7
phenyl           c1ccc(CCCCCCc2ccccc2)cc1  [CH2]Cc1ccccc1 + [CH2]CCCc1ccccc1    380.0
methylsulfonyl   CS(=O)(=O)CCCCCCc1ccccc1  [CH2]CCCS(C)(=O)=O + [CH2]Cc1ccccc1  380.3
carbamoyl        NC(=O)CCCCCCc1ccccc1      [CH2]CCCC(N)=O + [CH2]Cc1ccccc1      380.6